## Computed isomers of C13H17O2P (gas phase, 298.15 K, from a machine-learned potential, ±0.3 kcal/mol)

isomer	relative enthalpy (kcal/mol)
C=CO[C@H](/C=C/P(C)C)Oc1ccccc1	0.0
C=CO[C@H](/C=C\P(C)C)Oc1ccccc1	0.5